Calculated conformers of COC(C)(CO)OC (isolated molecules, atoms numbered as in the SMILES, hydrogens last, ±0.1 kcal/mol):

conformer: shape, ΔE (kcal/mol)
1: C1-O2-C3-C4 -177°; O2-C3-C5-O6 51°; C3-C5-O6-H17 -39°; O2-C3-O7-C8 -65°; hydrogen bond O6-H···O2 2.25 Å, 0.00
2: C1-O2-C3-C4 176°; O2-C3-C5-O6 -79°; C3-C5-O6-H17 -43°; O2-C3-O7-C8 -59°; hydrogen bond O6-H···O7 2.10 Å, 0.44
3: C1-O2-C3-C4 173°; O2-C3-C5-O6 53°; C3-C5-O6-H17 175°; O2-C3-O7-C8 -61°, 2.07
4: C1-O2-C3-C4 78°; O2-C3-C5-O6 -53°; C3-C5-O6-H17 -43°; O2-C3-O7-C8 -55°; hydrogen bond O6-H···O7 2.25 Å, 2.98
5: C1-O2-C3-C4 -164°; O2-C3-C5-O6 53°; C3-C5-O6-H17 -41°; O2-C3-O7-C8 102°; hydrogen bond O6-H···O2 2.20 Å, 5.29